## Acidities (computed, gas phase, 298.15 K, from a machine-learned potential, ±0.02 eV)

### CC(C)(CC=O)C1CC1

ion formed	atom	deprotonation enthalpy (eV)
CC(C)([CH-]C=O)C1CC1	C	15.562

### CC(C)(CC=O)Cc1ccccc1

ion formed	atom	deprotonation enthalpy (eV)
CC(C)([CH-]C=O)Cc1ccccc1	C	15.463